# Calculated heats of reaction (isolated molecules, 298.15 K, from a machine-learned potential, ±0.6 kcal/mol)

{"reaction": "CC(=O)OCSCCN + ClCl (chlorine) → CC(=O)OC(Cl)SCCN + Cl (hydrogen chloride)", "type": "chlorination of a saturated carbon", "reaction_enthalpy_kcal_per_mol": -26.2}
{"reaction": "COC(C)(OC)C1CO1 + O (water) → COC(C)(OC)C(O)CO", "type": "opening of the epoxide with water", "reaction_enthalpy_kcal_per_mol": -23.0}
{"reaction": "ONc1cnc(O)cn1 + ClCl (chlorine) → ONc1cnc(O)c(Cl)n1 + Cl (hydrogen chloride)", "type": "chlorination of the aromatic ring", "reaction_enthalpy_kcal_per_mol": -28.6}
{"reaction": "NN=CC1CC1 + [H][H] (hydrogen) → CCCC=NN", "type": "opening of the three-membered ring with hydrogen", "reaction_enthalpy_kcal_per_mol": -35.3}
{"reaction": "CN(CO)C(=O)CCO + C (methane) → CCCO (1-propanol) + CN(C=O)CO", "type": "exchange of groups with methane", "reaction_enthalpy_kcal_per_mol": 10.1}
{"reaction": "COCN=CCC(=O)O + C (methane) → C=NCOC + CCC(=O)O (propionic acid)", "type": "exchange of groups with methane", "reaction_enthalpy_kcal_per_mol": 7.4}
{"reaction": "ClC1CCCCS1 + O (water) → OC1CCCCS1 + Cl (hydrogen chloride)", "type": "exchange of chlorine for hydroxyl", "reaction_enthalpy_kcal_per_mol": 2.9}
{"reaction": "OCN1CCNCC1 + ClCl (chlorine) → OCN1CCNCC1Cl + Cl (hydrogen chloride)", "type": "chlorination of a saturated carbon", "reaction_enthalpy_kcal_per_mol": -37.6}